# Bond dissociation enthalpies (calculated, gas phase, 298.15 K, ±0.02 eV)

## NC(=O)N1CCC(N)C1

bond: radicals formed | bond dissociation enthalpy (eV)
N-H: [NH]C(=O)N1CCC(N)C1 + [H] (hydrogen atom) | 4.669
N-H: [NH]C1CCN(C(N)=O)C1 + [H] (hydrogen atom) | 4.380
C-H: NC(=O)N1C[CH]C(N)C1 + [H] (hydrogen atom) | 4.342
C-N: [NH2] (amino radical) + NC1CCN([C]=O)C1 | 4.183
C-H: N[C]1CCN(C(N)=O)C1 + [H] (hydrogen atom) | 3.997
C-H: NC(=O)N1[CH]CC(N)C1 + [H] (hydrogen atom) | 3.993
C-H: NC(=O)N1[CH]C(N)CC1 + [H] (hydrogen atom) | 3.964
C-N: N[C]=O + NC1CC[N]C1 | 3.869
C-N: NC(=O)N1C[CH]CC1 + [NH2] (amino radical) | 3.737

## NC(=O)N1CCC(S)C1

N-H: [NH]C(=O)N1CCC(S)C1 + [H] (hydrogen atom) | 4.668
C-H: NC(=O)N1C[CH]C(S)C1 + [H] (hydrogen atom) | 4.257
C-N: [NH2] (amino radical) + O=[C]N1CCC(S)C1 | 4.192
C-H: NC(=O)N1CC[C](S)C1 + [H] (hydrogen atom) | 4.047
C-H: NC(=O)N1[CH]CC(S)C1 + [H] (hydrogen atom) | 3.957
C-H: NC(=O)N1[CH]C(S)CC1 + [H] (hydrogen atom) | 3.898
C-N: N[C]=O + SC1CC[N]C1 | 3.853
S-H: NC(=O)N1CCC([S])C1 + [H] (hydrogen atom) | 3.806
C-S: NC(=O)N1C[CH]CC1 + [SH] (sulfanyl radical) | 3.180